## Computed geometry (isolated molecules, Å, at the energy minimum)

28
C8H13NO6
C -1.079 -0.015 -2.400
O 2.750 -0.399 -0.599
H -0.133 1.929 -2.524
H -1.232 0.807 -0.347
O 1.943 2.151 2.530
C -2.281 -1.075 1.109
H 0.227 1.089 2.698
O 3.616 0.281 1.268
H -1.987 -2.153 -0.762
O 0.510 -0.760 0.965
H -0.024 0.988 -4.009
H 1.682 0.158 3.088
H -0.941 -1.013 -2.821
C 1.251 0.400 1.009
C 1.268 0.922 2.428
O -3.024 -2.134 1.486
H -3.417 -1.899 2.336
C -0.119 -1.064 -0.248
H 0.991 0.573 -2.625
N 2.670 0.071 0.522
H 2.880 1.964 2.434
H 0.457 -1.722 -0.884
O -2.191 -0.072 1.771
C -1.610 -1.321 -0.187
H 0.906 1.156 0.303
C 0.002 0.923 -2.923
H -2.065 0.325 -2.720
C -1.048 -0.109 -0.898
SMILES: CC[C@@H]1[C@@H](O[C@@H](CO)[N+](=O)[O-])[C@H]1C(=O)O

28
C8H13NO6
H 1.987 -0.105 0.020
H -0.472 3.097 2.611
H 1.969 -2.458 0.891
H -1.567 1.783 0.076
O -0.857 -0.636 -3.105
C 2.328 -2.646 -1.228
C 1.136 -0.770 -0.071
C -1.147 1.772 1.082
C 1.456 -2.240 -0.047
O 0.203 3.722 0.745
H -1.416 -1.272 -3.570
H 0.533 -2.816 -0.051
C 0.071 -0.183 -1.009
O -1.293 -2.092 -1.457
C -0.757 -1.081 -1.836
H -1.669 3.804 1.503
O -2.047 0.352 2.747
H 0.312 0.774 -1.446
H 1.817 -2.456 -2.171
C -0.793 3.167 1.568
C -0.112 -0.233 0.490
H 3.263 -2.085 -1.236
H -0.849 -0.930 0.869
H 2.572 -3.706 -1.187
N -2.280 1.252 1.965
O -3.350 1.821 1.815
O -0.027 0.982 1.186
H 0.991 3.184 0.845
SMILES: CC[C@@H]1[C@@H](O[C@H](CO)[N+](=O)[O-])[C@@H]1C(=O)O

28
C8H13NO6
C 0.503 1.528 0.318
H 0.813 -0.188 1.698
C -2.476 -1.283 -0.700
C 1.659 0.667 -0.165
O -1.251 -1.163 2.685
H -2.139 -2.284 -0.968
H 2.651 -1.165 -2.917
H 2.039 -1.787 -1.383
H -1.898 0.252 0.732
O -2.369 -2.665 1.589
H -2.331 -0.627 -1.556
H 0.147 4.088 2.132
C 2.550 -0.949 -1.855
O 1.598 2.342 2.264
O -3.839 -1.240 -0.360
C 0.602 0.055 0.667
H -4.001 -1.969 0.245
N -1.768 -1.602 1.673
H -0.239 1.807 -0.417
H 2.272 1.174 -2.135
C -1.603 -0.749 0.413
C 1.775 0.343 -1.631
O -0.084 3.534 1.376
O -0.281 -0.817 0.013
H 2.587 0.844 0.363
H 3.551 -0.881 -1.429
C 0.754 2.479 1.415
H 0.779 0.257 -2.065
SMILES: CC[C@@H]1[C@H](O[C@@H](CO)[N+](=O)[O-])[C@H]1C(=O)O

18
C9H5N3S
N -1.403 1.519 2.970
C 0.611 -0.185 -0.139
H 2.375 -0.022 1.098
C 1.312 0.154 1.009
C 1.256 -0.785 -1.267
H 2.319 -0.977 -1.208
H -1.395 -1.104 -3.349
N 1.057 1.147 3.249
C -0.853 -0.845 -2.450
N -1.520 0.627 0.784
C 0.550 -1.104 -2.384
C -0.810 0.074 -0.204
H 1.047 -1.555 -3.230
H -2.570 -0.074 -1.431
C -1.510 -0.279 -1.402
S -0.222 1.727 4.023
C -0.829 0.947 1.881
C 0.585 0.736 2.049
SMILES: c1ccc2nc3nsnc3cc2c1